# Computed conformers of O=C(OCc1ccccc1)[C@@H](O)C(F)(F)F (isolated molecules, atoms numbered as in the SMILES, hydrogens last, machine-learned potential, ±0.1 kcal/mol)

conformer,shape,ΔE (kcal/mol)
1,O1-C2-O3-C4 -7°; C2-O3-C4-C5 -75°; O3-C4-C5-C6 120°; O1-C2-C11-O12 -12°; C2-C11-O12-H25 16°; hydrogen bond O12-H···O1 2.06 Å,0.00
2,O1-C2-O3-C4 0°; C2-O3-C4-C5 86°; O3-C4-C5-C6 83°; O1-C2-C11-O12 -9°; C2-C11-O12-H25 13°; hydrogen bond O12-H···O1 2.04 Å,0.03
3,O1-C2-O3-C4 -3°; C2-O3-C4-C5 179°; O3-C4-C5-C6 -120°; O1-C2-C11-O12 -14°; C2-C11-O12-H25 18°; hydrogen bond O12-H···O1 2.07 Å,0.56